Calculated tautomers (isolated molecules, 298.15 K, machine-learned potential, ±1.9 kJ/mol)

tautomer A: tautomer B, ΔH (A to B) (kJ/mol), ΔG (A to B) (kJ/mol)
- CP(C)CC(=O)SCCF: CP(C)C=C(O)SCCF, 74.1, 71.7
- CN(C)C(O)C(=O)OC[N+](=O)[O-]: CN(C)C(=O)C(O)OC=[N+]([O-])O, 32.6, 29.0
- CN(C)C(O)C(=O)OC[N+](=O)[O-]: CN(C)C(O)C(=O)OC=[N+]([O-])O, 78.9, 77.1
- CN(C)C(O)C(=O)OC[N+](=O)[O-]: CN(C)C(O)=C(O)OC[N+](=O)[O-], 90.2, 89.8
- CN(C)C(O)C(=O)OC[N+](=O)[O-]: CN(C)C(=O)C(O)OC[N+](=O)[O-], -30.5, -32.5
- CC(=O)COC(=O)C(O)Br: CC(O)=COC(O)C(=O)Br, 78.5, 79.3
- CC(=O)COC(=O)C(O)Br: C=C(O)COC(O)C(=O)Br, 89.8, 92.3
- CC(=O)COC(=O)C(O)Br: CC(O)=COC(=O)C(O)Br, 36.9, 38.7
- CC(=O)COC(=O)C(O)Br: CC(=O)COC(O)C(=O)Br, 50.8, 50.2